# Conformers, computed (gas phase, atoms numbered as in the SMILES, hydrogens last, ±0.004 eV)

## CN(C)[C@H]1[C@H](Br)[C@@H](C=O)[C@H]1CCO

conformer: shape, relative energy (eV)
- 1: C1-N2-C4-C5 -177°; C5-C7-C8-O9 156°; C7-C10-C11-C12 48°; C10-C11-C12-O13 74°; C11-C12-O13-H29 -22°; hydrogen bond O13-H···N2 1.82 Å, 0.000
- 2: C1-N2-C4-C5 49°; C5-C7-C8-O9 7°; C7-C10-C11-C12 170°; C10-C11-C12-O13 -88°; C11-C12-O13-H29 43°; hydrogen bond O13-H···N2 1.86 Å, 0.026
- 3: C1-N2-C4-C5 -178°; C5-C7-C8-O9 17°; C7-C10-C11-C12 -86°; C10-C11-C12-O13 -62°; C11-C12-O13-H29 -179°, 0.061
- 4: C1-N2-C4-C5 60°; C5-C7-C8-O9 17°; C7-C10-C11-C12 -86°; C10-C11-C12-O13 -61°; C11-C12-O13-H29 -69°, 0.077
- 5: C1-N2-C4-C5 59°; C5-C7-C8-O9 150°; C7-C10-C11-C12 53°; C10-C11-C12-O13 -64°; C11-C12-O13-H29 -64°, 0.086

## CN(C)[C@H]1[C@@H](Br)[C@H](C=O)[C@@H]1CCO

- 1: C1-N2-C4-C5 70°; C5-C7-C8-O9 -10°; C7-C10-C11-C12 78°; C10-C11-C12-O13 -61°; C11-C12-O13-H29 -180°, 0.000
- 2: C1-N2-C4-C5 -167°; C5-C7-C8-O9 -50°; C7-C10-C11-C12 63°; C10-C11-C12-O13 -67°; C11-C12-O13-H29 -74°, 0.033
- 3: C1-N2-C4-C5 -168°; C5-C7-C8-O9 -6°; C7-C10-C11-C12 72°; C10-C11-C12-O13 -179°; C11-C12-O13-H29 -178°, 0.076
- 4: C1-N2-C4-C5 69°; C5-C7-C8-O9 -6°; C7-C10-C11-C12 71°; C10-C11-C12-O13 -177°; C11-C12-O13-H29 -63°, 0.085
- 5: C1-N2-C4-C5 70°; C5-C7-C8-O9 153°; C7-C10-C11-C12 68°; C10-C11-C12-O13 63°; C11-C12-O13-H29 -175°, 0.088

## CN(C)[C@H]1[C@H](C#N)[C@@H]1C(C)(C)C

- 1: C1-N2-C4-C5 85°; C5-C8-C9-C10 67°, 0.000
- 2: C1-N2-C4-C5 -53°; C5-C8-C9-C10 -176°, 0.131
- 3: C1-N2-C4-C5 -167°; C5-C8-C9-C10 65°, 0.195

## CN(C)[C@H]1[C@H](C#N)CCCC[C@@H]1C(N)=O

- 1: C1-N2-C4-C5 -54°; C11-C12-C13-N14 -176°; C12-C13-N14-H33 175°; hydrogen bond N14-H···N2 1.95 Å, 0.000
- 2: C1-N2-C4-C5 59°; C11-C12-C13-N14 -104°; C12-C13-N14-H33 -176°; hydrogen bond N14-H···N2 2.02 Å, 0.058
- 3: C1-N2-C4-C5 47°; C11-C12-C13-N14 -64°; C12-C13-N14-H33 2°, 0.065
- 4: C1-N2-C4-C5 92°; C11-C12-C13-N14 158°; C12-C13-N14-H33 169°; hydrogen bond N14-H···N2 2.10 Å, 0.070
- 5: C1-N2-C4-C5 -157°; C11-C12-C13-N14 85°; C12-C13-N14-H33 -9°, 0.128

## CN(C)[C@H]1[C@H](C(N)=O)CCCC[C@H]1C#N

- 1: C1-N2-C4-C5 -81°; C4-C5-C6-N7 135°; C5-C6-N7-H24 -19°, 0.000
- 2: C1-N2-C4-C5 -78°; C4-C5-C6-N7 124°; C5-C6-N7-H24 -173°, 0.093
- 3: C1-N2-C4-C5 93°; C4-C5-C6-N7 131°; C5-C6-N7-H24 -5°, 0.160
- 4: C1-N2-C4-C5 152°; C4-C5-C6-N7 138°; C5-C6-N7-H24 -18°, 0.177
- 5: C1-N2-C4-C5 -65°; C4-C5-C6-N7 -30°; C5-C6-N7-H24 177°; hydrogen bond N7-H···N2 2.00 Å, 0.182

## CN(C)[C@H]1[C@H]2CN[C@@H]2C[C@@H]1C(=O)Cc1ncns1

- 1: C1-N2-C4-C5 -174°; C9-C10-C11-O12 -30°; C10-C11-C13-C14 169°; C11-C13-C14-N15 -173°, 0.000
- 2: C1-N2-C4-C5 67°; C9-C10-C11-O12 -98°; C10-C11-C13-C14 72°; C11-C13-C14-N15 -94°, 0.004
- 3: C1-N2-C4-C5 66°; C9-C10-C11-O12 -101°; C10-C11-C13-C14 73°; C11-C13-C14-N15 -87°, 0.005
- 4: C1-N2-C4-C5 -174°; C9-C10-C11-O12 -103°; C10-C11-C13-C14 82°; C11-C13-C14-N15 -78°, 0.010
- 5: C1-N2-C4-C5 67°; C9-C10-C11-O12 -26°; C10-C11-C13-C14 -75°; C11-C13-C14-N15 81°, 0.018